**Enthalpies of homolysis, calculated (gas phase, 298.15 K, from a machine-learned potential, ±2 kJ/mol)**

CC(=O)Nc1ccc(CO)nc1:

| bond | radicals formed | enthalpy of homolysis (kJ/mol) |
| --- | --- | --- |
| C-C | methyl radical ([CH3]) + O=[C]Nc1ccc(CO)nc1 | 370.9 |
| C-N | acetyl radical (C[C]=O) + [NH]c1ccc(CO)nc1 | 347.8 |
| C-N | CC([NH])=O + OCc1cc[c]cn1 | 462.0 |
| C-C | CC(=O)Nc1cc[c]nc1 + [CH2]O | 412.3 |
| C-O | [CH2]c1ccc(NC(C)=O)cn1 + hydroxyl radical ([OH]) | 349.9 |
| C-H | [CH2]C(=O)Nc1ccc(CO)nc1 + hydrogen atom ([H]) | 410.0 |
| N-H | CC(=O)[N]c1ccc(CO)nc1 + hydrogen atom ([H]) | 404.3 |
| C-H | CC(=O)Nc1[c]cc(CO)nc1 + hydrogen atom ([H]) | 474.5 |
| C-H | CC(=O)Nc1c[c]c(CO)nc1 + hydrogen atom ([H]) | 473.3 |
| C-H | CC(=O)Nc1ccc([CH]O)nc1 + hydrogen atom ([H]) | 336.1 |
| O-H | CC(=O)Nc1ccc(C[O])nc1 + hydrogen atom ([H]) | 444.7 |
| C-H | CC(=O)Nc1[c]nc(CO)cc1 + hydrogen atom ([H]) | 448.7 |

COC(=O)CNC(=O)C(N)Cc1ccccc1:

| bond | radicals formed | enthalpy of homolysis (kJ/mol) |
| --- | --- | --- |
| C-O | methyl radical ([CH3]) + NC(Cc1ccccc1)C(=O)NCC([O])=O | 369.8 |
| C-O | methoxy radical (C[O]) + NC(Cc1ccccc1)C(=O)NC[C]=O | 421.2 |
| C-C | CO[C]=O + [CH2]NC(=O)C(N)Cc1ccccc1 | 360.7 |
| C-N | [CH2]C(=O)OC + [NH]C(=O)C(N)Cc1ccccc1 | 398.5 |
| C-N | COC(=O)C[NH] + NC([C]=O)Cc1ccccc1 | 413.8 |
| C-C | COC(=O)CN[C]=O + N[CH]Cc1ccccc1 | 351.7 |
| C-N | COC(=O)CNC(=O)[CH]Cc1ccccc1 + amino radical ([NH2]) | 353.9 |
| C-C | COC(=O)CNC(=O)[CH]N + benzyl radical ([CH2]c1ccccc1) | 280.1 |
| C-C | [CH2]C(N)C(=O)NCC(=O)OC + phenyl radical ([c]1ccccc1) | 440.2 |
| C-H | [CH2]OC(=O)CNC(=O)C(N)Cc1ccccc1 + hydrogen atom ([H]) | 417.6 |
| C-H | COC(=O)[CH]NC(=O)C(N)Cc1ccccc1 + hydrogen atom ([H]) | 350.8 |
| N-H | COC(=O)C[N]C(=O)C(N)Cc1ccccc1 + hydrogen atom ([H]) | 460.7 |
| C-H | COC(=O)CNC(=O)[C](N)Cc1ccccc1 + hydrogen atom ([H]) | 356.6 |
| N-H | COC(=O)CNC(=O)C([NH])Cc1ccccc1 + hydrogen atom ([H]) | 422.8 |
| C-H | COC(=O)CNC(=O)C(N)[CH]c1ccccc1 + hydrogen atom ([H]) | 381.2 |
| C-H | COC(=O)CNC(=O)C(N)Cc1[c]cccc1 + hydrogen atom ([H]) | 473.4 |
| C-H | COC(=O)CNC(=O)C(N)Cc1c[c]ccc1 + hydrogen atom ([H]) | 470.4 |
| C-H | COC(=O)CNC(=O)C(N)Cc1cc[c]cc1 + hydrogen atom ([H]) | 472.0 |

CS(=O)(=O)C1CCC(N)N1:

| bond | radicals formed | enthalpy of homolysis (kJ/mol) |
| --- | --- | --- |
| C-S | methyl radical ([CH3]) + NC1CCC([S](=O)=O)N1 | 267.6 |
| C-S | C[S](=O)=O + NC1CC[CH]N1 | 279.7 |
| C-N | CS(=O)(=O)C1CC[CH]N1 + amino radical ([NH2]) | 348.5 |
| C-H | [CH2]S(=O)(=O)C1CCC(N)N1 + hydrogen atom ([H]) | 435.7 |
| C-H | CS(=O)(=O)[C]1CCC(N)N1 + hydrogen atom ([H]) | 371.0 |
| C-H | CS(=O)(=O)C1[CH]CC(N)N1 + hydrogen atom ([H]) | 407.2 |
| C-H | CS(=O)(=O)C1C[CH]C(N)N1 + hydrogen atom ([H]) | 412.8 |
| C-H | CS(=O)(=O)C1CC[C](N)N1 + hydrogen atom ([H]) | 386.5 |
| N-H | CS(=O)(=O)C1CCC([NH])N1 + hydrogen atom ([H]) | 428.7 |
| N-H | CS(=O)(=O)C1CCC(N)[N]1 + hydrogen atom ([H]) | 395.9 |

CS(=O)(=O)CC=CBr:

| bond | radicals formed | enthalpy of homolysis (kJ/mol) |
| --- | --- | --- |
| C-S | methyl radical ([CH3]) + O=[S](=O)CC=CBr | 306.2 |
| C-S | C[S](=O)=O + [CH2]C=CBr | 239.2 |
| C-C | [CH2]S(C)(=O)=O + [CH]=CBr | 436.0 |
| C-Br | [CH]=CCS(C)(=O)=O + bromine atom ([Br]) | 340.2 |
| C-H | [CH2]S(=O)(=O)CC=CBr + hydrogen atom ([H]) | 438.5 |
| C-H | CS(=O)(=O)[CH]C=CBr + hydrogen atom ([H]) | 365.8 |
| C-H | CS(=O)(=O)C[C]=CBr + hydrogen atom ([H]) | 456.7 |
| C-H | CS(=O)(=O)CC=[C]Br + hydrogen atom ([H]) | 458.1 |